Electron affinities of radicals (calculated, gas phase, 298.15 K, from a machine-learned potential, ±2 kJ/mol)

{"radical": "N#Cc1ccc2cc([NH])oc2c1", "anion": "N#Cc1ccc2cc([NH-])oc2c1", "electron_affinity_kj_per_mol": 244}
{"radical": "NC(=O)c1cc2ccc([S])cc2o1", "anion": "NC(=O)c1cc2ccc([S-])cc2o1", "electron_affinity_kj_per_mol": 259}
{"radical": "N#Cc1ccc2cc(C[O])oc2c1", "anion": "N#Cc1ccc2cc(C[O-])oc2c1", "electron_affinity_kj_per_mol": 265}
{"radical": "[NH]C(=O)c1ccc2cc(Br)oc2c1", "anion": "[NH-]C(=O)c1ccc2cc(Br)oc2c1", "electron_affinity_kj_per_mol": 309}
{"radical": "[NH]C(=O)c1ccc2cc(C(=O)O)oc2c1", "anion": "[NH-]C(=O)c1ccc2cc(C(=O)O)oc2c1", "electron_affinity_kj_per_mol": 320}
{"radical": "[NH]C(=O)c1cc2ccc(S)cc2o1", "anion": "[NH-]C(=O)c1cc2ccc(S)cc2o1", "electron_affinity_kj_per_mol": 320}
{"radical": "[NH]C(=O)c1ccc2cc(C(F)(F)F)oc2c1", "anion": "[NH-]C(=O)c1ccc2cc(C(F)(F)F)oc2c1", "electron_affinity_kj_per_mol": 322}
{"radical": "[NH]C(=O)c1cc2ccc(C(=O)O)cc2o1", "anion": "[NH-]C(=O)c1cc2ccc(C(=O)O)cc2o1", "electron_affinity_kj_per_mol": 334}
{"radical": "[NH]C(=O)c1cc2ccc(C=O)cc2o1", "anion": "[NH-]C(=O)c1cc2ccc(C=O)cc2o1", "electron_affinity_kj_per_mol": 339}
{"radical": "NC(=O)c1cc2ccc(C([O])=O)cc2o1", "anion": "NC(=O)c1cc2ccc(C(=O)[O-])cc2o1", "electron_affinity_kj_per_mol": 372}
{"radical": "NC(=O)c1ccc2cc(C([O])=O)oc2c1", "anion": "NC(=O)c1ccc2cc(C(=O)[O-])oc2c1", "electron_affinity_kj_per_mol": 395}